# Computed electron affinities of radicals (gas phase, 298.15 K, ±0.4 kcal/mol)

radical: anion, electron affinity (kcal/mol)
O=C[CH][SiH3]: O=C[CH-][SiH3], 55.8